## Computed geometry (isolated molecules, Å, at the energy minimum)

21
C8H6ClNO5
N 2.55 -0.75 2.30
H -1.31 1.62 1.43
C -1.30 0.56 1.18
C -0.33 -0.16 2.07
H -0.13 2.33 -0.52
O 2.30 -0.75 1.14
C 0.07 1.17 -2.31
H -0.92 -2.05 -2.67
O 0.71 0.71 2.38
C -1.13 -0.88 -0.87
H 0.53 1.97 -2.88
C -0.31 1.37 -0.99
C -0.92 0.35 -0.26
H -2.29 0.14 1.39
O 3.38 -1.28 2.97
O 1.67 0.08 3.18
Cl 0.30 -0.31 -4.55
C -0.16 -0.06 -2.90
C -0.76 -1.09 -2.19
O -0.36 -1.29 2.43
H -1.59 -1.69 -0.31

Structure: O=C(Cc1ccc(Cl)cc1)OO[N+](=O)[O-]